Conformers of CCc1cc(C=O)ccn1, computed (gas phase, atoms numbered as in the SMILES, hydrogens last, ±0.004 eV)

conformer,shape,ΔE (eV)
1,C1-C2-C3-C4 108°; C4-C5-C6-O7 1°,0.000
2,C1-C2-C3-C4 107°; C4-C5-C6-O7 180°,0.001